**Bonds broken and formed (computed, isolated molecules, 298.15 K, bond dissociation enthalpies in kJ/mol, from a machine-learned potential, ±2 kJ/mol)**

CN(C)C1NC1C=O + Cl (hydrogen chloride) → CN(CCl)C1NC1C=O + [H][H] (hydrogen): ΔH 46.0 kJ/mol
  broken: C-H in CN(C)C1NC1C=O 402.6, Cl-H in Cl (hydrogen chloride) 431.1
  formed: C-Cl in CN(CCl)C1NC1C=O 352.3, H-H in [H][H] (hydrogen) 435.4

C=Cn1cnc(OC)n1 + ClCl (chlorine) → Cl (hydrogen chloride) + C=Cn1cnc(OCCl)n1: ΔH -120.1 kJ/mol
  broken: H-C in C=Cn1cnc(OC)n1 415.2, Cl-Cl in ClCl (chlorine) 242.0
  formed: H-Cl in Cl (hydrogen chloride) 431.1, C-Cl in C=Cn1cnc(OCCl)n1 346.2

CC(C)(C)C1COCO1 + ClCl (chlorine) → CC(C)(CCl)C1COCO1 + Cl (hydrogen chloride): ΔH -120.7 kJ/mol
  broken: C-H in CC(C)(C)C1COCO1 426.8, Cl-Cl in ClCl (chlorine) 242.0
  formed: C-Cl in CC(C)(CCl)C1COCO1 358.4, H-Cl in Cl (hydrogen chloride) 431.1